Computed positions (Å) and forces (kcal/mol/Å, ±0.2), distorted molecules. Atoms in the order of the SMILES, hydrogens last

## NC/C=C/C(F)F

Energy above the relaxed shape: 48.0 kcal/mol

{"atoms": ["N", "C", "C", "C", "C", "F", "F", "H", "H", "H", "H", "H", "H", "H"],
 "positions": [[-0.789, 1.89, -0.811], [-0.77, 0.388, -1.409], [-0.113, -0.547, -0.503], [0.324, -0.241, 0.853], [0.974, -1.283, 1.69], [2.27, -0.979, 1.904], [0.227, -1.446, 2.793], [-1.272, 2.416, -1.38], [0.285, 2.164, -0.891], [-0.367, 0.33, -2.303], [-1.824, 0.209, -1.511], [-0.142, -1.474, -0.75], [0.254, 0.825, 1.24], [0.894, -2.32, 1.151]],
 "forces": [[156.2, -129.7, 61.8], [-54.9, 85.5, 113.8], [27.0, 142.9, 163.5], [-26.0, 22.4, -99.5], [-32.1, -50.4, -71.4], [-4.6, -2.2, 21.1], [14.4, 6.1, 32.0], [-68.2, 79.4, -90.6], [-71.2, -6.6, 5.0], [48.0, 0.6, -103.5], [-12.1, -13.6, 0.2], [6.1, -138.9, -39.9], [2.6, -36.8, -12.1], [14.7, 41.3, 19.7]]}

## CP(C)/C=N/OC(=O)CC1CCC1

Energy above the relaxed shape: 48.8 kcal/mol

{"atoms": ["C", "P", "C", "C", "N", "O", "C", "O", "C", "C", "C", "C", "C", "H", "H", "H", "H", "H", "H", "H", "H", "H", "H", "H", "H", "H", "H", "H", "H"],
 "positions": [[-0.027, 2.148, -3.96], [0.278, 3.573, -2.926], [-1.409, 4.344, -2.906], [-0.045, 2.693, -1.312], [0.103, 1.317, -1.267], [-0.069, 0.914, 0.125], [-0.114, -0.442, 0.198], [0.143, -1.265, -0.696], [-0.185, -0.762, 1.561], [-0.035, -2.294, 1.925], [-0.04, -2.865, 3.341], [1.106, -3.83, 2.921], [1.422, -2.828, 1.838], [-0.079, 2.629, -4.978], [-0.906, 1.601, -3.859], [0.815, 1.484, -3.933], [-1.469, 4.937, -3.862], [-2.245, 3.644, -2.838], [-1.448, 5.076, -1.995], [-0.146, 3.23, -0.296], [-1.204, -0.58, 1.961], [0.462, -0.238, 2.282], [-0.726, -2.895, 1.183], [0.345, -2.025, 4.089], [-0.931, -3.24, 3.738], [0.659, -4.84, 2.686], [1.897, -4.02, 3.739], [2.162, -2.074, 2.11], [1.746, -3.321, 0.806]],
 "forces": [[26.3, 32.7, -56.2], [-26.9, -13.2, 48.4], [6.7, 46.4, 7.8], [32.0, -81.5, 37.1], [-18.5, 110.4, 7.8], [-6.4, 5.2, -44.5], [65.0, -32.8, -84.3], [-29.8, 55.5, 38.3], [-46.1, -73.1, 133.1], [2.1, -1.4, -68.6], [36.3, 58.1, 31.5], [4.5, -20.4, 68.2], [11.6, -41.2, -85.8], [5.1, -16.3, 13.2], [-35.8, -17.4, 16.4], [9.7, -6.8, -1.8], [-6.0, -9.1, 23.8], [5.9, 0.1, -0.7], [-0.1, -27.8, -40.9], [-1.2, -16.5, -39.2], [5.3, 12.8, -8.6], [0.5, 7.2, -19.9], [30.7, 22.7, 35.6], [-13.9, -39.5, -32.4], [-32.0, -15.4, 12.9], [15.6, 27.6, -10.9], [-25.4, 6.8, -30.5], [-2.6, -2.9, 4.3], [-12.8, 29.9, 45.7]]}

## COCOC(=S)CCO

Energy above the relaxed shape: 28.5 kcal/mol

{"atoms": ["C", "O", "C", "O", "C", "S", "C", "C", "O", "H", "H", "H", "H", "H", "H", "H", "H", "H", "H"],
 "positions": [[-2.162, 2.439, -0.897], [-2.209, 1.201, -1.576], [-1.019, 0.587, -1.625], [-0.692, 0.086, -0.335], [0.411, -0.708, -0.078], [1.52, -0.943, -1.38], [0.536, -1.021, 1.261], [1.745, -1.886, 1.574], [2.909, -1.162, 1.518], [-3.169, 2.89, -0.95], [-1.916, 2.263, 0.243], [-1.383, 3.139, -1.224], [-0.258, 1.217, -1.844], [-1.096, -0.24, -2.294], [0.545, -0.074, 1.974], [-0.366, -1.586, 1.525], [1.781, -2.778, 1.034], [1.666, -2.211, 2.705], [3.104, -0.97, 0.608]],
 "forces": [[-5.1, 1.5, 67.7], [-21.9, 21.4, 2.2], [-17.1, -48.8, 12.0], [16.6, -39.9, 49.8], [-5.5, 81.6, -159.3], [-31.6, -4.3, 46.2], [1.4, -9.9, 109.7], [-18.4, 11.7, 92.0], [28.0, 10.8, 9.2], [15.9, -5.1, -2.9], [-13.7, 5.7, -47.3], [-4.3, -7.2, -12.2], [56.7, 47.2, -28.1], [2.1, -11.3, -13.7], [-0.5, -40.1, -38.5], [-1.8, 2.7, 4.8], [-1.8, -30.7, -28.5], [-0.8, 13.1, -48.1], [1.7, 1.6, -15.1]]}

## C=C(CO/C=C\[SiH3])c1ccco1

Energy above the relaxed shape: 102.0 kcal/mol

{"atoms": ["C", "C", "C", "O", "C", "C", "Si", "C", "C", "C", "C", "O", "H", "H", "H", "H", "H", "H", "H", "H", "H", "H", "H", "H"],
 "positions": [[-1.791, -1.393, 1.85], [-1.149, -0.473, 1.204], [-1.933, 0.013, -0.138], [-0.967, -0.059, -1.245], [-0.357, -1.199, -1.479], [0.594, -1.238, -2.596], [1.393, 0.169, -3.183], [-0.101, 0.349, 1.593], [0.61, 1.381, 0.994], [1.578, 1.788, 1.961], [1.545, 1.043, 2.88], [0.531, 0.086, 2.714], [-1.352, -1.555, 2.717], [-2.595, -1.871, 1.502], [-2.371, 0.922, -0.13], [-2.751, -0.742, -0.377], [-0.967, -1.992, -0.945], [0.97, -2.277, -2.632], [1.746, 1.205, -2.259], [2.508, -0.435, -4.056], [0.3, 0.834, -4.296], [0.374, 1.868, 0.08], [2.417, 2.539, 1.857], [1.977, 0.869, 4.042]],
 "forces": [[32.4, 21.5, -6.5], [-87.7, 59.6, -114.2], [66.3, -130.8, 1.6], [-23.3, 63.9, 15.0], [13.2, -24.1, -72.8], [-84.4, -91.2, 139.6], [-8.2, 39.6, -104.3], [67.0, 47.3, -27.2], [-37.2, -3.1, -5.2], [73.1, 219.9, -239.9], [-18.8, -241.2, 335.5], [14.5, -14.1, 63.7], [28.9, -39.5, 98.8], [-64.3, -38.6, -25.0], [-17.7, 73.2, 2.8], [22.5, 17.1, 11.0], [39.4, -0.9, -20.2], [0.4, 17.1, -11.7], [8.8, 10.9, 13.4], [-8.3, 18.9, 15.8], [37.6, -13.6, 34.8], [-0.2, 3.2, -11.9], [-36.2, -15.5, -3.6], [-18.0, 20.5, -89.4]]}

## CC(C)C(=O)CCC(=O)[Si](C)(C)C

Energy above the relaxed shape: 9.9 kcal/mol

{"atoms": ["C", "C", "C", "C", "O", "C", "C", "C", "O", "Si", "C", "C", "C", "H", "H", "H", "H", "H", "H", "H", "H", "H", "H", "H", "H", "H", "H", "H", "H", "H", "H", "H", "H"],
 "positions": [[1.518, 3.918, 0.656], [1.748, 2.505, 1.167], [0.982, 2.253, 2.471], [1.289, 1.467, 0.165], [0.372, 1.673, -0.602], [2.012, 0.135, 0.186], [1.22, -0.937, -0.533], [-0.105, -1.219, 0.159], [-0.235, -0.962, 1.248], [-1.57, -1.957, -0.842], [-2.863, -2.499, 0.378], [-0.935, -3.388, -1.864], [-2.186, -0.587, -1.946], [0.462, 4.068, 0.439], [1.828, 4.644, 1.407], [2.077, 4.106, -0.259], [2.812, 2.34, 1.354], [1.335, 2.929, 3.247], [1.097, 1.228, 2.82], [-0.081, 2.433, 2.311], [2.2, -0.144, 1.222], [2.988, 0.288, -0.283], [1.775, -1.88, -0.564], [1.025, -0.651, -1.568], [-3.147, -1.666, 1.021], [-3.756, -2.859, -0.134], [-2.49, -3.299, 1.017], [-1.737, -3.803, -2.477], [-0.136, -3.073, -2.535], [-0.55, -4.188, -1.231], [-1.411, -0.259, -2.639], [-3.047, -0.917, -2.53], [-2.484, 0.28, -1.356]],
 "forces": [[0.1, -0.1, 0.6], [-0.2, 0.1, -0.2], [-0.2, -0.5, -0.5], [0.7, -0.8, -0.3], [-0.3, 0.3, 0.2], [-1.2, 0.2, -0.3], [7.7, -0.7, -10.8], [22.2, -48.1, -201.2], [-27.8, 51.5, 220.0], [0.2, -2.2, -7.0], [0.2, 0.6, 0.5], [-1.8, -0.9, -0.3], [-1.2, 0.2, -0.5], [-0.1, 0.2, 0.0], [-0.1, 0.0, -0.2], [0.2, 0.0, -0.3], [0.3, 0.0, 0.1], [0.1, 0.3, 0.5], [0.1, 0.2, 0.1], [-0.2, 0.2, 0.1], [0.4, 0.0, 0.3], [-0.1, 0.0, 0.4], [0.2, 0.0, -0.4], [1.1, 0.2, -0.3], [-0.3, -0.3, -0.1], [-0.1, 0.1, 0.1], [0.0, -0.3, 0.2], [0.3, -0.6, -0.3], [0.2, 0.3, -0.1], [-0.1, 0.2, -0.2], [0.0, -0.1, 0.3], [-0.1, 0.2, -0.1], [0.0, -0.2, -0.2]]}

## CC#CCSC(=O)CC(F)(F)F

Energy above the relaxed shape: 89.7 kcal/mol

{"atoms": ["C", "C", "C", "C", "S", "C", "O", "C", "C", "F", "F", "F", "H", "H", "H", "H", "H", "H", "H"],
 "positions": [[0.363, -2.011, 4.404], [0.07, -1.072, 3.317], [-0.193, -0.25, 2.348], [-0.286, 0.688, 1.289], [-0.267, -0.473, -0.229], [-0.515, 1.019, -1.501], [-0.55, 2.022, -1.219], [-0.582, 0.506, -2.884], [0.725, 0.781, -3.607], [1.746, 0.054, -3.08], [0.877, 2.195, -3.82], [0.583, 0.297, -4.801], [-0.395, -1.55, 5.227], [0.136, -3.001, 4.079], [1.24, -1.835, 4.696], [-1.279, 1.202, 1.372], [0.567, 1.206, 1.158], [-0.733, -0.536, -2.834], [-1.464, 0.96, -3.445]],
 "forces": [[-208.5, 40.9, -20.9], [-27.5, 100.2, -133.7], [44.3, -115.9, 155.1], [-85.0, -61.0, -25.6], [-13.2, 45.2, -8.3], [19.5, -459.4, -93.9], [-17.7, 461.6, 144.3], [-16.8, 20.4, -22.4], [-28.3, 16.6, -8.8], [-7.0, 49.7, 3.6], [19.0, -68.4, 29.8], [3.0, -9.0, -47.3], [39.2, -43.2, -30.8], [-1.9, -15.8, 7.7], [165.1, 18.2, 58.4], [28.3, 1.3, -12.8], [54.1, 55.0, -3.3], [0.7, -29.0, -6.9], [32.6, -7.3, 15.7]]}

## c1ccc(O[C@H]2N[C@H]2C2CCC2)cc1

Energy above the relaxed shape: 158.2 kcal/mol

{"atoms": ["C", "C", "C", "C", "O", "C", "N", "C", "C", "C", "C", "C", "C", "C", "H", "H", "H", "H", "H", "H", "H", "H", "H", "H", "H", "H", "H", "H", "H"],
 "positions": [[1.303, 2.09, 3.001], [1.167, 0.788, 3.442], [1.16, -0.148, 2.686], [1.394, -0.047, 1.391], [1.353, -1.381, 0.716], [1.446, -1.197, -0.755], [0.994, -2.343, -1.547], [0.319, -0.901, -1.634], [-0.905, -0.806, -1.031], [-2.163, -1.298, -2.124], [-2.958, 0.067, -1.556], [-1.614, 0.643, -1.035], [1.311, 1.197, 0.887], [1.284, 2.258, 1.607], [1.147, 3.021, 3.594], [0.985, 0.711, 4.568], [1.183, -1.096, 3.055], [2.547, -0.753, -0.915], [1.68, -2.635, -2.282], [0.495, -0.346, -2.544], [-1.076, -1.438, -0.254], [-1.817, -0.943, -3.058], [-2.656, -2.001, -2.042], [-3.64, -0.319, -0.664], [-3.469, 0.487, -2.251], [-1.534, 1.129, -0.044], [-1.162, 1.251, -1.631], [1.375, 1.19, -0.299], [1.307, 3.154, 1.035]],
 "forces": [[-26.2, 64.6, -23.9], [-14.2, 249.2, 253.8], [20.6, -225.0, -106.1], [-26.5, -86.4, -67.5], [-4.4, 78.9, -34.6], [97.3, -8.9, 26.9], [-0.3, 32.2, 12.2], [107.3, -37.9, -26.3], [-159.9, 27.4, -76.4], [191.0, 371.4, 36.4], [77.7, -129.1, 137.2], [-49.9, -112.1, 108.6], [25.5, -106.5, -205.9], [8.8, 89.9, 82.4], [11.0, -27.9, -1.1], [9.7, -7.1, -38.2], [-10.5, -61.9, 23.2], [-59.0, -22.0, -3.8], [-21.5, 23.6, 15.8], [4.5, 3.1, -0.8], [-1.5, -24.9, 63.9], [5.6, -12.9, -30.0], [-179.3, -293.2, 28.5], [30.4, 25.3, -42.2], [-76.5, 74.5, -96.4], [-14.1, -6.3, -7.4], [62.8, 81.1, -96.6], [-5.9, 15.9, 57.5], [-2.4, 24.9, 10.8]]}